Geometry (calculated, gas phase, Å, at the energy minimum)

CO/C(CC(C)=O)=N/CC(F)F, C7H11F2NO2:

Rotational constants (GHz): 1.168, 0.596, 0.449

23
CO/C(CC(C)=O)=N/CC(F)F
C -0.0761 -0.2467 -0.5070
C 1.3462 -0.0584 -0.0369
C -1.0165 -0.5871 1.6165
H -1.8527 -1.2412 -2.2185
H -2.1292 0.4885 -1.9786
C -1.4550 -0.2476 -2.4094
C 1.8211 2.3735 -0.7355
H 1.0922 2.2371 -1.5339
H 1.5529 -0.7000 0.8136
H -1.8515 -0.0541 2.0693
F -1.2016 -2.1602 3.3441
H 1.7907 3.3879 -0.3516
F -0.0508 -2.7286 1.5736
C -1.1501 -2.0403 1.9934
H -0.0943 -0.1995 2.0529
H 2.0036 -0.3182 -0.8641
H -1.3262 -0.0819 -3.4733
H -2.0270 -2.5219 1.5649
N -1.1191 -0.4645 0.1774
C 1.5661 1.3926 0.3745
O -0.1485 -0.1195 -1.8465
O 1.5218 1.7180 1.5388
H 2.8042 2.1723 -1.1637

CO/C(CC(C)=O)=N\CC(F)F, C7H11F2NO2:

Rotational constants (GHz): 1.469, 0.478, 0.392

23
CO/C(CC(C)=O)=N\CC(F)F
C -0.2565 -0.1229 0.6322
C -0.1260 -2.8615 -1.6390
C 2.1496 1.5098 -0.7082
H -1.4482 2.2508 1.1147
C 1.1687 1.8895 0.3622
H 3.1247 1.3483 -0.2454
H -1.5265 -1.3088 -1.2925
C -2.0065 1.3559 1.3760
H 1.6108 0.1426 1.5342
H 0.6361 -3.4637 -1.1480
C 0.7497 0.7676 1.3120
C -0.8462 -1.9286 -0.7049
O 0.7170 3.0065 0.4806
H 1.8545 0.5673 -1.1689
F 0.4764 -2.1534 -2.6304
H -1.4473 -2.5262 -0.0167
H -3.0509 1.4792 1.1120
H -1.9268 1.1615 2.4447
N 0.1459 -1.1532 0.0120
O -1.5630 0.2207 0.6265
H 0.3637 1.2101 2.2256
F -1.0229 -3.6932 -2.2331
H 2.2238 2.3018 -1.4459

CO/C(CC(C)=O)=N/CC(N)=O, C7H12N2O3:

Rotational constants (GHz): 1.150, 0.589, 0.430

24
CO/C(CC(C)=O)=N/CC(N)=O
C -0.9275 -0.9402 -0.8621
H -1.0258 -1.9597 -1.2336
H -1.4545 0.5296 1.5377
H 2.2981 -1.8637 1.4063
H 2.9054 -0.7076 0.2063
C -0.8720 0.0151 -2.0487
H 1.6837 0.9836 2.4889
H 3.0641 -2.4625 -0.0919
O -0.8769 2.7949 2.7328
H -1.8865 0.6220 -3.8235
N 1.1116 1.7106 2.8780
C 2.4472 -1.6845 0.3436
H -1.8413 -1.1365 -3.5568
N 0.5095 -0.0043 0.9369
C 0.2900 -0.8304 0.0039
H -0.7136 1.6191 0.3636
C -0.1138 1.9247 2.3566
H -2.9358 -0.1481 -2.6038
C -1.9546 -0.1634 -3.0780
H 1.4418 2.3172 3.6042
O 1.2048 -1.7495 -0.3524
H -1.8305 -0.7116 -0.2931
O -0.0133 0.8594 -2.1444
C -0.5101 0.9857 1.2297

CO/C(CC(C)=O)=N\CC(N)=O, C7H12N2O3:

Rotational constants (GHz): 1.553, 0.485, 0.398

24
CO/C(CC(C)=O)=N\CC(N)=O
H 1.2610 -1.3737 1.5099
O -1.3786 2.9744 0.3639
H -3.1295 1.3435 1.2200
N -0.2437 -3.4862 -0.2438
C -1.4956 1.8456 -0.0568
H -3.3081 0.8295 -0.4717
O 1.5332 0.9122 0.3158
H -1.0131 0.6434 -1.7748
H 0.0026 2.0898 -1.5638
H -2.2206 -0.0633 0.5784
H -0.7283 -2.7676 -0.7494
H 0.9951 2.9307 0.4014
H 2.6643 2.4900 0.8298
C 1.8426 2.2996 0.1486
H -0.4908 -4.4534 -0.3311
H 2.1688 2.4964 -0.8719
H 2.2317 -1.5867 0.0732
C -0.4923 1.2680 -1.0536
C -2.6105 0.9305 0.3615
N 0.2736 -0.8797 -0.2943
C 0.8707 -3.1613 0.4474
O 1.5668 -3.9688 1.0343
C 0.4835 0.3712 -0.3372
C 1.2172 -1.6840 0.4641